**Calculated reaction thermochemistry (gas phase, 298.15 K, ±0.04 eV)**

reaction	type	ΔH (eV)	ΔG (eV)	log10 K
C=CCC(=O)OC(=O)Cc1ccncc1 + methane (C) ⇌ C=CCC(=O)OC(C)=O + Cc1ccncc1	exchange of groups with methane	0.085	-0.085	1.4
C=CCC(=O)OC(=O)Cc1ccncc1 + chlorine (ClCl) ⇌ C=CC(Cl)C(=O)OC(=O)Cc1ccncc1 + hydrogen chloride (Cl)	chlorination of a saturated carbon	-1.061	-1.025	17.3
C=CCC(=O)OC(=O)Cc1ccncc1 + chlorine (ClCl) ⇌ C=CCC(=O)OC(=O)C(Cl)c1ccncc1 + hydrogen chloride (Cl)	chlorination of a saturated carbon	-0.961	-0.945	16.0
C=CCC(=O)OC(=O)Cc1ccncc1 + water (O) ⇌ C=CCC(=O)O + O=C(O)Cc1ccncc1	hydrolysis of the C(=O)-O bond	-0.358	-0.462	7.8
C=CCC(=O)OC(=O)Cc1ccncc1 + hydrogen bromide (Br) ⇌ O=C(CCCBr)OC(=O)Cc1ccncc1	addition of hydrogen bromide to the C=C bond	-0.791	-0.292	4.9
C=CCC(=O)OC(=O)Cc1ccncc1 + bromine (BrBr) ⇌ O=C(Cc1ccncc1)OC(=O)CC(Br)CBr	addition of bromine to the C=C bond	-1.210	-0.664	11.2
C=CCC(=O)OC(=O)Cc1ccncc1 + hydrogen chloride (Cl) ⇌ CC(Cl)CC(=O)OC(=O)Cc1ccncc1	addition of hydrogen chloride to the C=C bond	-0.740	-0.263	4.4
C=CCC(=O)OC(=O)Cc1ccncc1 + nitric acid (O[N+](=O)[O-]) ⇌ C=CCC(=O)OC(=O)Cc1ccncc1[N+](=O)[O-] + water (O)	nitration of the aromatic ring with nitric acid	-1.126	-1.052	17.8
CN(C)C#CC12CCCC1COCC2 + chlorine (ClCl) ⇌ CN(C)C#CC12CCOCC1CCC2Cl + hydrogen chloride (Cl)	chlorination of a saturated carbon	-1.390	-1.336	22.6
CN(C)C#CC12CCCC1COCC2 + methane (C) ⇌ dimethylaminoacetylene (C#CN(C)C) + CC12CCCC1COCC2	exchange of groups with methane	0.212	0.155	-2.6
CN(C)C#CC12CCCC1COCC2 + hydrogen ([H][H]) ⇌ CN(C)C=CC12CCCC1COCC2	hydrogenation of the C#C bond to C=C	-1.959	-1.513	25.6
CN(C)C#CC12CCCC1COCC2 + chlorine (ClCl) ⇌ CN(C#CC12CCCC1COCC2)CCl + hydrogen chloride (Cl)	chlorination of a saturated carbon	-1.481	-1.423	24.1